# Vibrations, computed (isolated molecules, harmonic)

## N#Cc1ccc(CF)s1, C6H4FNS

Frequencies (harmonic, cm-1): 20, 102, 124, 209, 229, 358, 428, 490, 506, 534, 570, 666, 753, 781, 829, 912, 1040, 1044, 1086, 1161, 1182, 1250, 1276, 1355, 1431, 1509, 1517, 1584, 2275, 3057, 3104, 3231, 3247
Zero-point energy: 54.1 kcal/mol
Entropy at 298.15 K (vibrations below 60 cm^-1 counted as 60): 380.3 J/(mol K)
Rotational constants (GHz): 4.775, 0.759, 0.658

## CC(=O)NC1CCN(S(C)(=O)=O)CC1, C8H16N2O3S

Frequencies (harmonic, cm-1): 38, 45, 51, 65, 84, 112, 174, 189, 212, 238, 265, 293, 332, 356, 365, 396, 400, 459, 472, 487, 512, 526, 572, 623, 668, 712, 793, 833, 858, 944, 962, 968, 978, 982, 1002, 1014, 1039, 1060, 1082, 1140, 1144, 1179, 1187, 1203, 1219, 1262, 1286, 1298, 1329, 1344, 1354, 1369, 1382, 1395, 1404, 1410, 1419, 1420, 1463, 1470, 1479, 1481, 1494, 1496, 1504, 1514, 1546, 1744, 2969, 2972, 3033, 3043, 3056, 3057, 3060, 3094, 3111, 3138, 3138, 3139, 3154, 3166, 3168, 3643
Zero-point energy: 158.7 kcal/mol
Entropy at 298.15 K (vibrations below 60 cm^-1 counted as 60): 515.5 J/(mol K)
Rotational constants (GHz): 1.856, 0.257, 0.247